Enthalpies of isomers (calculated, isolated molecules, 298.15 K, ±0.5 kcal/mol)

C11H11ClO2:

{"isomer": "O[C@@H](/C=C/[C@H]1CO1)c1ccc(Cl)cc1", "enthalpy_above_the_lowest_of_these_kcal_per_mol": 38.8}
{"isomer": "C=CO[C@@H](Cl)/C=C\\Oc1ccccc1", "enthalpy_above_the_lowest_of_these_kcal_per_mol": 38.0}
{"isomer": "C=CO[C@@H](/C=C\\O)c1ccc(Cl)cc1", "enthalpy_above_the_lowest_of_these_kcal_per_mol": 29.2}
{"isomer": "CO[C@@H](C=O)/C=C/c1ccc(Cl)cc1", "enthalpy_above_the_lowest_of_these_kcal_per_mol": 25.8}
{"isomer": "CO/C=C/[C@@H](C=O)c1ccc(Cl)cc1", "enthalpy_above_the_lowest_of_these_kcal_per_mol": 25.2}
{"isomer": "COc1ccc(/C=C/[C@@H](Cl)C=O)cc1", "enthalpy_above_the_lowest_of_these_kcal_per_mol": 22.9}
{"isomer": "CC(=O)/C=C\\[C@@H](O)c1ccc(Cl)cc1", "enthalpy_above_the_lowest_of_these_kcal_per_mol": 8.5}
{"isomer": "COC(=O)/C=C/Cc1ccc(Cl)cc1", "enthalpy_above_the_lowest_of_these_kcal_per_mol": 0.0}

C14H20N4OSSi:

{"isomer": "C[Si](C)(C)[C@@H]1CC[C@@H]1NC(=O)Nc1ccc2nnsc2c1", "enthalpy_above_the_lowest_of_these_kcal_per_mol": 0.9}
{"isomer": "C[Si](C)(C)[C@@H]1CC[C@H]1NC(=O)Nc1ccc2nnsc2c1", "enthalpy_above_the_lowest_of_these_kcal_per_mol": 0.0}